**Computed conformers of C[C@@H](Br)c1nccc(C=O)c1N(C)c1ccsn1 (isolated molecules, atoms numbered as in the SMILES, hydrogens last, ±0.1 kcal/mol)**

conformer	shape	relative energy (kcal/mol)
1	C1-C2-C4-N5 -31°; C7-C8-C9-O10 -3°; C8-C11-N12-C13 88°; C11-N12-C14-C15 -29°	0.00
2	C1-C2-C4-N5 -26°; C7-C8-C9-O10 -7°; C8-C11-N12-C13 -75°; C11-N12-C14-C15 1°	0.20
3	C1-C2-C4-N5 -20°; C7-C8-C9-O10 -9°; C8-C11-N12-C13 -71°; C11-N12-C14-C15 180°	0.33
4	C1-C2-C4-N5 125°; C7-C8-C9-O10 2°; C8-C11-N12-C13 79°; C11-N12-C14-C15 -22°	1.85